**Bond dissociation enthalpies, computed (gas phase, 298.15 K, ±0.5 kcal/mol)**

NCn1nnnc1NN

bond: radicals formed, bond dissociation enthalpy (kcal/mol)
N-N: [NH]c1nnnn1CN + [NH2], 55.9
N-H: NCn1nnnc1[N]N + [H], 74.1
C-N: [CH2]N + NNC1=NN=N[N]1, 76.9
N-H: [NH]Nc1nnnn1CN + [H], 82.3
C-N: [NH2] + [CH2]n1nnnc1NN, 85.3
C-H: N[CH]n1nnnc1NN + [H], 93.0
C-N: NCn1[c]nnn1 + [NH]N, 95.4
N-H: [NH]Cn1nnnc1NN + [H], 102.4

O=CCCCC1CC1

C-C: [CH2]C=O + [CH2]CC1CC1, 82.9
C-C: [CH]=O + [CH2]CCC1CC1, 83.9
C-C: [CH2]CC=O + [CH2]C1CC1, 86.4
C-H: O=[C]CCCC1CC1 + [H], 89.2
C-H: O=C[CH]CCC1CC1 + [H], 90.5
C-H: O=CCC[CH]C1CC1 + [H], 97.2
C-C: [CH2]CCC=O + [CH]1CC1, 98.5
C-H: O=CC[CH]CC1CC1 + [H], 99.3
C-H: O=CCCC[C]1CC1 + [H], 106.3
C-H: O=CCCCC1[CH]C1 + [H], 109.0

Nc1c[nH]c2cc(Br)ccc12

N-H: NC1=C[N]c2cc(Br)ccc21 + [H], 80.3
C-Br: Nc1c[nH]c2c[c]ccc12 + [Br], 82.6
N-H: [NH]c1c[nH]c2cc(Br)ccc12 + [H], 83.7
C-N: [NH2] + Brc1ccc2[c]c[nH]c2c1, 106.8
C-H: Nc1[c][nH]c2cc(Br)ccc12 + [H], 110.9
C-H: Nc1c[nH]c2cc(Br)c[c]c12 + [H], 113.0
C-H: Nc1c[nH]c2cc(Br)[c]cc12 + [H], 114.4
C-H: Nc1c[nH]c2[c]c(Br)ccc12 + [H], 114.7